# Heats of reaction (calculated, gas phase, 298.15 K, machine-learned potential, ±0.7 kcal/mol)

reaction                                                                                 ΔH (kcal/mol)
CC(=O)CC(O)(Br)c1ccc(N)cc1 ⇌ CC(=O)C=C(O)c1ccc(N)cc1 + Br                                2.8
CC(=O)CC(O)(Cl)c1ccc(N)cc1 ⇌ CC(=O)C=C(O)c1ccc(N)cc1 + Cl                                0.9
CC(O)(O)C=C(O)c1ccc(N)cc1 ⇌ CC(=O)C=C(O)c1ccc(N)cc1 + O                                  -6.3
CC(C=C(O)c1ccc([N+](=O)[O-])cc1)=NO + O ⇌ CC(=O)C=C(O)c1ccc([N+](=O)[O-])cc1 + NO        8.0
CC(=O)C(O)C(O)c1ccc([N+](=O)[O-])cc1 ⇌ CC(=O)C=C(O)c1ccc([N+](=O)[O-])cc1 + O            -5.4
CC(O)(C#N)C=C(O)c1ccc([N+](=O)[O-])cc1 ⇌ CC(=O)C=C(O)c1ccc([N+](=O)[O-])cc1 + C#N        -1.7
CC(=O)C=C(O)c1ccc([N+](=O)[O-])c(Cl)c1 + Cl ⇌ CC(=O)C=C(O)c1ccc([N+](=O)[O-])cc1 + ClCl  21.9
CC(=O)CC(O)c1ccco1 ⇌ CC(=O)C=C(O)c1ccco1 + [H][H]                                        11.3
CC(=O)CC(O)(Cl)c1ccco1 ⇌ CC(=O)C=C(O)c1ccco1 + Cl                                        0.2
CC(=O)C=C(O)c1ccc(Cl)o1 + Cl ⇌ CC(=O)C=C(O)c1ccco1 + ClCl                                26.4
CC(O)C=C(O)c1ccco1 ⇌ CC(=O)C=C(O)c1ccco1 + [H][H]                                        2.5
CC(O)(O)CC(=O)C=C(O)Cl ⇌ CC(=O)CC(=O)C=C(O)Cl + O                                        6.2
CC(O)(C#N)CC(=O)C=C(O)Cl ⇌ CC(=O)CC(=O)C=C(O)Cl + C#N                                    12.8
CC + O=CCC(=O)C=C(O)Cl ⇌ CC(=O)CC(=O)C=C(O)Cl + C                                        -10.5
COC(O)(C=C(O)Cl)CC(C)=O ⇌ CC(=O)CC(=O)C=C(O)Cl + CO                                      -3.3